## Geometry (computed, gas phase, Å, at the energy minimum)

### CC(=O)CC(CC(C)=O)N=O, C7H11NO3

Rotational constants (GHz): 1.550, 0.828, 0.662

22
CC(=O)CC(CC(C)=O)N=O C7H11NO3
C 1.3677 1.7131 2.1750
C 0.8968 0.8807 1.0167
O 1.2631 1.0960 -0.1214
C -0.0075 -0.2927 1.3339
C -1.2559 -0.4208 0.4722
C -1.0647 -0.3366 -1.0397
C -0.1008 -1.3849 -1.5549
C 0.5706 -1.0699 -2.8601
O 0.1058 -2.4096 -0.9416
N -2.2949 0.6059 0.7725
O -1.9049 1.5110 1.4698
H 0.5076 2.1540 2.6775
H 1.8755 1.0736 2.8986
H 2.0430 2.4883 1.8277
H 0.5818 -1.1979 1.1781
H -0.3035 -0.2625 2.3817
H -1.7427 -1.3730 0.6935
H -0.7166 0.6501 -1.3362
H -2.0276 -0.5056 -1.5297
H 1.2486 -0.2314 -2.6956
H 1.1231 -1.9328 -3.2172
H -0.1645 -0.7549 -3.6007

### COC(=O)c1ccc(C)s1, C7H8O2S

Rotational constants (GHz): 3.042, 0.691, 0.567

18
COC(=O)c1ccc(C)s1 C7H8O2S
C -3.7726 0.3532 0.3148
O -2.3941 0.2940 -0.0644
C -1.5582 -0.0366 0.9351
O -1.9179 -0.2618 2.0643
C -0.1646 -0.0895 0.4819
C 0.9131 -0.4029 1.2660
C 2.1304 -0.3736 0.5441
C 1.9644 -0.0395 -0.7752
C 3.0201 0.0857 -1.8257
S 0.3098 0.2407 -1.1382
H -4.1051 -0.6155 0.6783
H -3.9181 1.0957 1.0948
H -4.3086 0.6310 -0.5852
H 0.8108 -0.6405 2.3133
H 3.0972 -0.5895 0.9735
H 3.9940 -0.1204 -1.3873
H 2.8568 -0.6190 -2.6399
H 3.0426 1.0885 -2.2501

### NC(=O)/C=C/C=C/C=C/OC(F)(F)F, C8H8F3NO2

Rotational constants (GHz): 3.209, 0.141, 0.138

22
NC(=O)/C=C/C=C/C=C/OC(F)(F)F C8H8F3NO2
N 4.6102 2.1913 2.0407
C 3.9579 1.4068 1.1381
O 4.5443 0.8269 0.2419
C 2.4877 1.3356 1.3253
C 1.7404 0.6031 0.4853
C 0.3073 0.4691 0.5761
C -0.4068 -0.2775 -0.2898
C -1.8409 -0.4284 -0.2266
C -2.5067 -1.1766 -1.1073
O -3.8807 -1.2892 -1.0054
C -4.4740 -2.0503 -1.9473
F -4.2531 -1.5881 -3.1784
F -5.7695 -2.0442 -1.7170
F -4.0385 -3.3106 -1.9217
H 4.1413 2.5852 2.8324
H 5.6116 2.2251 1.9965
H 2.0336 1.8836 2.1426
H 2.2564 0.0809 -0.3131
H -0.2039 0.9953 1.3753
H 0.1165 -0.7989 -1.0845
H -2.3906 0.0795 0.5555
H -2.0424 -1.7186 -1.9185